Heats of reaction, computed (isolated molecules, 298.15 K, from a machine-learned potential, ±0.8 kcal/mol):

| reaction | reaction enthalpy (kcal/mol) | Gibbs energy of reaction (kcal/mol) | log10 K |
| --- | --- | --- | --- |
| CC(=O)OOC(=O)CCc1ccccc1 + O[N+](=O)[O-] -> CC(=O)OOC(=O)CCc1ccc([N+](=O)[O-])cc1 + O | -30.8 | -29.1 | 21.3 |
| CC(=O)OOC(=O)CCc1ccccc1 + ClCl -> O=C(CCl)OOC(=O)CCc1ccccc1 + Cl | -21.6 | -20.4 | 14.9 |
| CC(=O)OOC(=O)CCc1ccccc1 + O[N+](=O)[O-] -> CC(=O)OOC(=O)CCc1ccccc1[N+](=O)[O-] + O | -29.1 | -27.0 | 19.8 |
| CC(=O)OOC(=O)CCc1ccccc1 + C -> CCC(=O)OOC(C)=O + Cc1ccccc1 | 2.9 | -0.9 | 0.7 |
| CC(=O)OOC(=O)CCc1ccccc1 + ClCl -> CC(=O)OOC(=O)CC(Cl)c1ccccc1 + Cl | -28.3 | -27.8 | 20.3 |
| CC(=O)OOC(=O)CCc1ccccc1 + [H][H] -> CC(=O)O + O=C(O)CCc1ccccc1 | -79.5 | -83.6 | 61.3 |
| CC(=O)OOC(=O)CCc1ccccc1 + ClCl -> CC(=O)OOC(=O)CCc1cccc(Cl)c1 + Cl | -29.5 | -28.7 | 21.0 |
| CC(=O)OOC(=O)CCc1ccccc1 + ClCl -> CC(=O)OOC(=O)CCc1ccc(Cl)cc1 + Cl | -29.5 | -28.8 | 21.1 |
| C=Cc1nc([N+](=O)[O-])c[nH]1 + BrBr -> O=[N+]([O-])c1c[nH]c(C(Br)CBr)n1 | -24.6 | -12.9 | 9.5 |
| C=Cc1nc([N+](=O)[O-])c[nH]1 + O -> CC(O)c1nc([N+](=O)[O-])c[nH]1 | -11.5 | -0.4 | 0.3 |
| C=Cc1nc([N+](=O)[O-])c[nH]1 + O[N+](=O)[O-] -> C=Cc1nc([N+](=O)[O-])c([N+](=O)[O-])[nH]1 + O | -18.4 | -17.1 | 12.5 |
| C=Cc1nc([N+](=O)[O-])c[nH]1 + O -> O=[N+]([O-])c1c[nH]c(CCO)n1 | -10.3 | 1.1 | -0.8 |
| C=Cc1nc([N+](=O)[O-])c[nH]1 + Br -> CC(Br)c1nc([N+](=O)[O-])c[nH]1 | -16.4 | -5.4 | 4.0 |
| C=Cc1nc([N+](=O)[O-])c[nH]1 + 3 [H][H] -> C=Cc1nc(N)c[nH]1 + 2 O | -111.3 | -108.1 | 79.2 |
| C=Cc1nc([N+](=O)[O-])c[nH]1 + Cl -> CC(Cl)c1nc([N+](=O)[O-])c[nH]1 | -14.4 | -3.5 | 2.6 |
| C=Cc1nc([N+](=O)[O-])c[nH]1 + C -> C=C + Cc1nc([N+](=O)[O-])c[nH]1 | 6.1 | 4.6 | -3.4 |